Heats of reaction, computed (isolated molecules, 298.15 K, ±2 to 5 kJ/mol)

{"reaction": "OC(S)c1ccc(F)cc1 + nitric acid, O[N+](=O)[O-] = O=[N+]([O-])c1cc(C(O)S)ccc1F + water, O", "heat_of_reaction_kj_per_mol": -96.8}
{"reaction": "OC(S)c1ccc(F)cc1 + chlorine, ClCl = OC(S)c1ccc(F)cc1Cl + hydrogen chloride, Cl", "heat_of_reaction_kj_per_mol": -119.2}
{"reaction": "COC(=O)CC(=O)NCCF + water, O = COC(=O)CC(=O)O + NCCF", "heat_of_reaction_kj_per_mol": 36.9}
{"reaction": "COC(=O)CC(=O)NCCF + chlorine, ClCl = COC(=O)CC(=O)NC(Cl)CF + hydrogen chloride, Cl", "heat_of_reaction_kj_per_mol": -122.0}
{"reaction": "OCC1NCCC1(C=Nc1ccc(Cl)[nH]1)C(F)(F)F + nitric acid, O[N+](=O)[O-] = O=[N+]([O-])c1cc(N=CC2(C(F)(F)F)CCNC2CO)[nH]c1Cl + water, O", "heat_of_reaction_kj_per_mol": -114.6}
{"reaction": "OCC1NCCC1(C=Nc1ccc(Cl)[nH]1)C(F)(F)F + hydrogen, [H][H] = OCC1NCCC1(CNc1ccc(Cl)[nH]1)C(F)(F)F", "heat_of_reaction_kj_per_mol": -83.5}
{"reaction": "CS(=O)(=O)N(N)C(=O)O + methanol, CO = COC(=O)N(N)S(C)(=O)=O + water, O", "heat_of_reaction_kj_per_mol": -5.3}
{"reaction": "CS(=O)(=O)N(N)C(=O)O + water, O = CS(=O)(=O)NN + O=C(O)O", "heat_of_reaction_kj_per_mol": 0.1}
{"reaction": "O=C(O)C1NC1c1ccco1 + methylamine, CN = CNC(=O)C1NC1c1ccco1 + water, O", "heat_of_reaction_kj_per_mol": -35.4}
{"reaction": "O=C(O)C1NC1c1ccco1 + methane, C = CC1NC1c1ccco1 + formic acid, O=CO", "heat_of_reaction_kj_per_mol": 36.9}
{"reaction": "CC(=O)Nc1cccc(CCN)c1 + chlorine, ClCl = CC(=O)Nc1ccc(Cl)c(CCN)c1 + hydrogen chloride, Cl", "heat_of_reaction_kj_per_mol": -124.2}
{"reaction": "CC(=O)Nc1cccc(CCN)c1 + water, O = acetic acid, CC(=O)O + NCCc1cccc(N)c1", "heat_of_reaction_kj_per_mol": 6.1}
{"reaction": "C=CCNS(=O)(=O)CO + hydrogen chloride, Cl = O=S(=O)(CO)NCCCCl", "heat_of_reaction_kj_per_mol": -59.3}
{"reaction": "C=CCNS(=O)(=O)CO = C=CCNS(=O)(=O)C=O + hydrogen, [H][H]", "heat_of_reaction_kj_per_mol": 108.1}
{"reaction": "O=Cc1cc2ccc(C(=O)O)cc2o1 + methanol, CO = COC(O)c1cc2ccc(C(=O)O)cc2o1", "heat_of_reaction_kj_per_mol": -40.6}
{"reaction": "O=Cc1cc2ccc(C(=O)O)cc2o1 + methylamine, CN = CN=Cc1cc2ccc(C(=O)O)cc2o1 + water, O", "heat_of_reaction_kj_per_mol": -28.9}
{"reaction": "C=CC(C#N)SC=CS + hydrogen chloride, Cl = N#CC(CCCl)SC=CS", "heat_of_reaction_kj_per_mol": -61.5}
{"reaction": "C=CC(C#N)SC=CS + methane, C = hydrogen cyanide, C#N + C=CC(C)SC=CS", "heat_of_reaction_kj_per_mol": 22.5}
{"reaction": "FC(F)C(c1ccccc1)C1CC1 + hydrogen, [H][H] = CC(C)C(c1ccccc1)C(F)F", "heat_of_reaction_kj_per_mol": -154.3}
{"reaction": "FC(F)C(c1ccccc1)C1CC1 + methane, C = toluene, Cc1ccccc1 + FC(F)CC1CC1", "heat_of_reaction_kj_per_mol": 9.5}
{"reaction": "C#CC(N)C(=O)NCC1CC1 + hydrogen, [H][H] = C#CC(N)C(=O)NCCCC", "heat_of_reaction_kj_per_mol": -151.6}
{"reaction": "C#CC(N)C(=O)NCC1CC1 + water, O = C#CC(N)C(=O)O + aminomethylcyclopropane, NCC1CC1", "heat_of_reaction_kj_per_mol": 39.7}